# Isomers, computed (isolated molecules, 298.15 K)

## C12H10O (±0.2 kcal/mol)

isomer: ΔH relative to the lowest isomer listed (kcal/mol)
- CC#Cc1cccc(/C=C\C=O)c1: 3.9
- CC#Cc1cccc(/C=C/C=O)c1: 0.0

## C12H14FN5OS (±0.3 kcal/mol)

- CC(C)S/C(=N/O)c1ccc(F)c(Cc2nnn[nH]2)c1: 0.3
- CC(C)S/C(=N\O)c1ccc(F)c(Cc2nnn[nH]2)c1: 0.0

## C2H2ClNO2 (±0.16 kcal/mol)

- O=[N+]([O-])/C=C\Cl: 3.6
- O=[N+]([O-])/C=C/Cl: 0.0

## C10H16FNO (±0.6 kcal/mol)

- C=C[C@H](CF)C[C@H](C=C)NC(C)=O: 17.3
- C=C[C@]1(C(=O)CN)CC[C@@H](F)[C@@H]1C: 14.4
- C[C@H]1[C@H](F)CC[C@@H](O)CC[C@H]1C#N: 4.4
- N#C[C@H]1[C@@H](CCO)CCC[C@H]1CF: 0.0

## C4H4FNO (±0.3 kcal/mol)

- Cc1cc(F)on1: 24.2
- Cc1cc(F)no1: 23.4
- C=C[C@H](F)N=C=O: 4.0
- Cc1nc(F)co1: 0.0

## C11H22O2Si (±0.6 kcal/mol)

- COC(=O)[C@@H]1CC[C@@H]([Si](C)(C)C)CC1: 11.0
- C[Si](C)(C)[C@@H]1CC[C@@H](CC(=O)O)CC1: 0.0

## C7H10FNO2S2 (±0.2 kcal/mol)

- CO[C@]12SC[C@@H]1C[C@](F)(C(N)=O)S2: 17.3
- CO[C@]12SC[C@@H]1C[C@@](F)(C(N)=O)S2: 16.6
- CO[C@]12SC[C@H]1C[C@@](F)(C(N)=O)S2: 0.2
- CO[C@]12SC[C@H]1C[C@](F)(C(N)=O)S2: 0.0

## C10H21BN2O3 (±0.7 kcal/mol)

- C=C[C@]1(B(O)OCCO)CCC[C@H](NN)C1: 42.2
- CC(=O)[C@H]1CN[C@@H](B(O)O)[C@@H](C)C[C@H]1CN: 0.8
- C[C@]12CCCN[C@@H]1CC[C@H](OCB(O)O)N2: 0.0